Enthalpies of isomers, calculated (gas phase, 298.15 K)

C11H18O2 (±0.2 kcal/mol):

isomer	ΔH relative to the lowest isomer listed (kcal/mol)
CC(C)(C)[C@@H]1C[C@@H](C=O)CCC1=O	0.0
CC(C)(C)[C@@H]1C[C@H](C=O)CCC1=O	0.4

C13H8F3N3O2 (±0.9 kcal/mol):

isomer	ΔH relative to the lowest isomer listed (kcal/mol)
FC(F)(F)Oc1ccnc2cc(Cc3cnno3)ccc12	0.0
C#CO[C@@]1(/N=N/c2ccc(OC(F)(F)F)c(C#C)c2)CN1	120.5

C7H11FO2 (±0.2 kcal/mol):

isomer	ΔH relative to the lowest isomer listed (kcal/mol)
O=CC[C@@H](CCF)[C@@H]1CO1	0.0
O=CC[C@@H](CCF)[C@H]1CO1	0.3

C12H20BrClN2O3SSi (±0.3 kcal/mol):

isomer	ΔH relative to the lowest isomer listed (kcal/mol)
CC(=O)[C@@]1(N)S[C@@]2([Si](C)(C)CCl)CC[C@H]2[C@@H]([N+](=O)[O-])[C@@H]1Br	0.0
CC(=O)[C@@]1(N)S[C@]2([Si](C)(C)CCl)CC[C@@H]2[C@@H]([N+](=O)[O-])[C@H]1Br	2.5
CC(=O)[C@@]1(N)S[C@]2([Si](C)(C)CCl)CC[C@@H]2[C@H]([N+](=O)[O-])[C@@H]1Br	5.6
CC(=O)[C@@]1(N)S[C@@]2([Si](C)(C)CCl)CC[C@H]2[C@@H]([N+](=O)[O-])[C@H]1Br	5.7

C11H13ClO (±0.2 kcal/mol):

isomer	ΔH relative to the lowest isomer listed (kcal/mol)
Cc1ccc(C[C@@H](Cl)[C@@H]2CO2)cc1	0.0
Cc1ccc(C[C@@H](Cl)[C@H]2CO2)cc1	0.2

C9H12N2O3S3 (±0.3 kcal/mol):

isomer	ΔH relative to the lowest isomer listed (kcal/mol)
O=[N+]([O-])[C@@H]1CCSCS[C@H](Oc2cnsc2)C1	0.0
O=[N+]([O-])[C@@H]1CCSCS[C@@H](Oc2cnsc2)C1	1.2